## Calculated electron affinities of radicals (isolated molecules, 298.15 K, ±0.4 kcal/mol)

radical	anion	electron affinity (kcal/mol)
CSC1CCC[N]CC1	CSC1CCC[N-]CC1	22.1
N[CH]C(=O)NCF	N[CH-]C(=O)NCF	25.9
[O]CC=NCS	[O-]CC=NCS	54.1
OCC=NC[S]	OCC=NC[S-]	56.8
NCC(=O)[N]CF	NCC(=O)[N-]CF	74.0